Computed conformers (isolated molecules, atoms numbered as in the SMILES, hydrogens last, machine-learned potential, ±0.004 eV):

C#C[C@H]1CCC[C@H](C(C)=O)N1:

conformer: shape | energy above the lowest (eV)
- 1: C6-C7-C8-C9 43°; C2 on C3 axial; C8 on C7 equatorial | 0.000
- 2: C6-C7-C8-C9 -164°; C2 on C3 axial; C8 on C7 equatorial | 0.063
- 3: C6-C7-C8-C9 -57°; C2 on C3 axial; C8 on C7 equatorial | 0.070
- 4: C6-C7-C8-C9 -173°; C2 on C3 axial; C8 on C7 equatorial | 0.107

C#C[C@H]1CCC[C@@H](C(C)=O)N1:

- 1: C6-C7-C8-C9 -42°; C2 on C3 equatorial; C8 on C7 equatorial | 0.000
- 2: C6-C7-C8-C9 -87°; C2 on C3 equatorial; C8 on C7 equatorial | 0.028
- 3: C6-C7-C8-C9 61°; C2 on C3 equatorial; C8 on C7 equatorial | 0.041
- 4: C6-C7-C8-C9 171°; C2 on C3 equatorial; C8 on C7 equatorial | 0.046
- 5: C6-C7-C8-C9 -82°; hydrogen bond N11-H···O10 2.17 Å | 0.225